Enthalpies of isomers of C7H10NP (calculated, gas phase, 298.15 K, ±0.008 eV)

isomer             relative enthalpy (eV)
C#C/C=C\C=N/P(C)C  0.135
C#C/C=C/C=N\P(C)C  0.113
C#C/C=C/C=N/P(C)C  0.028
C#C/C=C\C=N\P(C)C  0.000